Vibrations, computed (gas phase, harmonic):

**C=C[C@H]1COCCC[C@H]1[C@H](O)n1ncnn1, C10H16N4O2**

Harmonic vibrations (cm^-1): 49, 58, 76, 89, 112, 125, 181, 208, 216, 260, 272, 312, 321, 346, 376, 390, 437, 466, 482, 523, 573, 642, 684, 709, 735, 803, 822, 826, 894, 896, 918, 945, 964, 977, 987, 1020, 1022, 1031, 1052, 1074, 1087, 1109, 1131, 1150, 1154, 1189, 1193, 1196, 1216, 1242, 1258, 1274, 1297, 1312, 1315, 1332, 1334, 1346, 1362, 1377, 1385, 1391, 1403, 1410, 1425, 1433, 1455, 1464, 1484, 1489, 1495, 1512, 1516, 1689, 3006, 3009, 3023, 3032, 3036, 3040, 3081, 3088, 3094, 3095, 3142, 3158, 3159, 3237, 3295, 3798
Zero-point energy: 7.351 eV
Entropy at 298.15 K (vibrations below 60 cm^-1 counted as 60): 502.3 J/(mol K)
Rotational constants (GHz): 0.802, 0.451, 0.380

**C=C[C@H]1COCCC[C@H]1[C@@H](O)n1ncnn1, C10H16N4O2**

Harmonic vibrations (cm^-1): 38, 40, 71, 99, 110, 125, 170, 211, 213, 267, 277, 303, 326, 332, 358, 392, 439, 456, 497, 518, 592, 631, 676, 718, 731, 817, 819, 840, 890, 899, 918, 941, 971, 973, 980, 1020, 1028, 1033, 1044, 1069, 1088, 1118, 1129, 1138, 1158, 1185, 1190, 1200, 1217, 1246, 1260, 1282, 1290, 1313, 1315, 1321, 1328, 1345, 1356, 1376, 1378, 1385, 1407, 1408, 1421, 1430, 1462, 1466, 1491, 1498, 1504, 1510, 1515, 1688, 3007, 3011, 3032, 3034, 3038, 3057, 3074, 3084, 3090, 3092, 3120, 3140, 3183, 3235, 3294, 3825
Zero-point energy: 7.350 eV
Entropy at 298.15 K (vibrations below 60 cm^-1 counted as 60): 503.7 J/(mol K)
Rotational constants (GHz): 0.854, 0.401, 0.331

**C=C[C@H]1COCCC[C@@H]1[C@H](O)n1ncnn1, C10H16N4O2**

Harmonic vibrations (cm^-1): 27, 45, 70, 89, 91, 134, 176, 206, 222, 241, 267, 304, 319, 330, 354, 396, 425, 448, 518, 531, 597, 670, 716, 723, 739, 746, 818, 856, 883, 896, 917, 942, 952, 954, 1010, 1017, 1031, 1033, 1049, 1068, 1089, 1122, 1151, 1151, 1162, 1173, 1198, 1202, 1234, 1241, 1262, 1281, 1298, 1312, 1317, 1324, 1325, 1337, 1348, 1375, 1385, 1392, 1399, 1409, 1416, 1428, 1446, 1466, 1485, 1487, 1492, 1504, 1519, 1690, 2994, 3016, 3030, 3032, 3037, 3044, 3074, 3081, 3084, 3099, 3132, 3137, 3146, 3234, 3295, 3810
Zero-point energy: 7.344 eV
Entropy at 298.15 K (vibrations below 60 cm^-1 counted as 60): 506.1 J/(mol K)
Rotational constants (GHz): 0.771, 0.409, 0.347